Bond dissociation enthalpies of CC(N)C(=O)OCCl, calculated (gas phase, 298.15 K, some bonds left out, from a machine-learned potential, ±0.5 kcal/mol):

bond: radicals formed, bond dissociation enthalpy (kcal/mol)
C-C: methyl radical ([CH3]) + N[CH]C(=O)OCCl, 71.9
C-H: C[C](N)C(=O)OCCl + hydrogen atom ([H]), 80.3
C-N: C[CH]C(=O)OCCl + amino radical ([NH2]), 81.3
C-Cl: [CH2]OC(=O)C(C)N + chlorine atom ([Cl]), 82.7
C-C: C[CH]N + O=[C]OCCl, 87.5
C-O: CC(N)[C]=O + [O]CCl, 95.9
C-H: CC(N)C(=O)O[CH]Cl + hydrogen atom ([H]), 98.7
N-H: CC([NH])C(=O)OCCl + hydrogen atom ([H]), 101.6
C-H: [CH2]C(N)C(=O)OCCl + hydrogen atom ([H]), 103.2